Effects of one substituent, computed (isolated molecules, 298.15 K, from a machine-learned potential, ±0.5 kcal/mol)

**Bond dissociation enthalpy**

| substituent | molecule | product | bond dissociation enthalpy (kcal/mol) |
| --- | --- | --- | --- |
| vinyl | C=CN1CCOC(O)C1 | C=CN1[CH]C(O)OCC1 + [H] | 91.5 |
| acetyl | CC(=O)N1CCOC(O)C1 | CC(=O)N1[CH]C(O)OCC1 + [H] | 93.5 |
| hydroxymethyl | OCN1CCOC(O)C1 | OCN1[CH]C(O)OCC1 + [H] | 93.6 |
| carbamoyl | NC(=O)N1CCOC(O)C1 | NC(=O)N1[CH]C(O)OCC1 + [H] | 93.7 |
| ethyl | CCN1CCOC(O)C1 | CCN1[CH]C(O)OCC1 + [H] | 93.7 |
| methyl | CN1CCOC(O)C1 | CN1[CH]C(O)OCC1 + [H] | 93.7 |
| methoxycarbonyl | COC(=O)N1CCOC(O)C1 | COC(=O)N1[CH]C(O)OCC1 + [H] | 94.1 |
| carboxy | O=C(O)N1CCOC(O)C1 | O=C(O)N1[CH]C(O)OCC1 + [H] | 95.2 |
| cyclopropyl | OC1CN(C2CC2)CCO1 | OC1[CH]N(C2CC2)CCO1 + [H] | 95.6 |
| methylsulfonyl | CS(=O)(=O)N1CCOC(O)C1 | CS(=O)(=O)N1[CH]C(O)OCC1 + [H] | 95.8 |
| hydroxy | OC1CN(O)CCO1 | OC1[CH]N(O)CCO1 + [H] | 96.2 |
| acetoxy | CC(=O)ON1CCOC(O)C1 | CC(=O)ON1[CH]C(O)OCC1 + [H] | 96.8 |

| substituent | molecule | product | bond dissociation enthalpy (kcal/mol) |
| --- | --- | --- | --- |
| acetamido | CC(=O)NN1CCN(Cc2ccccc2)CC1 | CC(=O)NN1C[CH]N(Cc2ccccc2)CC1 + [H] | 93.2 |
| formyl | O=CN1CCN(Cc2ccccc2)CC1 | O=CN1C[CH]N(Cc2ccccc2)CC1 + [H] | 93.3 |
| methoxycarbonyl | COC(=O)N1CCN(Cc2ccccc2)CC1 | COC(=O)N1C[CH]N(Cc2ccccc2)CC1 + [H] | 93.3 |
| nitro | O=[N+]([O-])N1CCN(Cc2ccccc2)CC1 | O=[N+]([O-])N1C[CH]N(Cc2ccccc2)CC1 + [H] | 93.3 |
| carbamoyl | NC(=O)N1CCN(Cc2ccccc2)CC1 | NC(=O)N1C[CH]N(Cc2ccccc2)CC1 + [H] | 93.4 |
| acetyl | CC(=O)N1CCN(Cc2ccccc2)CC1 | CC(=O)N1C[CH]N(Cc2ccccc2)CC1 + [H] | 93.4 |
| ethynyl | C#CN1CCN(Cc2ccccc2)CC1 | C#CN1C[CH]N(Cc2ccccc2)CC1 + [H] | 93.4 |
| dimethylamino | CN(C)N1CCN(Cc2ccccc2)CC1 | CN(C)N1C[CH]N(Cc2ccccc2)CC1 + [H] | 93.5 |
| chloro | ClN1CCN(Cc2ccccc2)CC1 | ClN1C[CH]N(Cc2ccccc2)CC1 + [H] | 93.6 |
| methoxy | CON1CCN(Cc2ccccc2)CC1 | CON1C[CH]N(Cc2ccccc2)CC1 + [H] | 93.6 |
| vinyl | C=CN1CCN(Cc2ccccc2)CC1 | C=CN1C[CH]N(Cc2ccccc2)CC1 + [H] | 93.8 |
| methyl | CN1CCN(Cc2ccccc2)CC1 | CN1C[CH]N(Cc2ccccc2)CC1 + [H] | 93.8 |

**Proton affinity**

| substituent | molecule | product | proton affinity (kcal/mol) |
| --- | --- | --- | --- |
| fluoro | CS(=O)(=O)COC(=O)CF | CS(=O)(=O)C[OH+]C(=O)CF | 171.6 |
| chloro | CS(=O)(=O)COC(=O)CCl | CS(=O)(=O)C[OH+]C(=O)CCl | 172.3 |
| difluoromethyl | CS(=O)(=O)COC(=O)CC(F)F | CS(=O)(=O)C[OH+]C(=O)CC(F)F | 174.6 |
| mercapto | CS(=O)(=O)COC(=O)CS | CS(=O)(=O)C[OH+]C(=O)CS | 176.8 |
| H | CC(=O)OCS(C)(=O)=O | CC(=O)[OH+]CS(C)(=O)=O | 177.7 |
| ethynyl | C#CCC(=O)OCS(C)(=O)=O | C#CCC(=O)[OH+]CS(C)(=O)=O | 178.4 |
| ethyl | CCCC(=O)OCS(C)(=O)=O | CCCC(=O)[OH+]CS(C)(=O)=O | 179.7 |
| methylthio | CSCC(=O)OCS(C)(=O)=O | CSCC(=O)[OH+]CS(C)(=O)=O | 180.7 |
| methoxy | COCC(=O)OCS(C)(=O)=O | COCC(=O)[OH+]CS(C)(=O)=O | 181.2 |